## Calculated electron affinities of radicals (gas phase, 298.15 K, ±0.5 kcal/mol)

| radical | anion | electron affinity (kcal/mol) |
| --- | --- | --- |
| [NH]c1cc(S)nc(CN)n1 | [NH-]c1cc(S)nc(CN)n1 | 67.9 |
| NCc1nc(N)cc([S])n1 | NCc1nc(N)cc([S-])n1 | 69.1 |